Reaction thermochemistry (computed, isolated molecules, 298.15 K, ±4 kJ/mol)

reaction: type, ΔH (kJ/mol), Gibbs energy of reaction (kJ/mol)
C=CCC=Cc1cccc(C(C)C)c1 + ClCl (chlorine) -> C=CC(Cl)C=Cc1cccc(C(C)C)c1 + Cl (hydrogen chloride): chlorination of a saturated carbon, -124, -121
C=CCC=Cc1cccc(C(C)C)c1 + Br (hydrogen bromide) -> C=CCC(Br)Cc1cccc(C(C)C)c1: addition of hydrogen bromide to the C=C bond, -67, -19
C=CCC=Cc1cccc(C(C)C)c1 + Cl (hydrogen chloride) -> C=CCCC(Cl)c1cccc(C(C)C)c1: addition of hydrogen chloride to the C=C bond, -57, -8
C=CCC=Cc1cccc(C(C)C)c1 + [H][H] (hydrogen) -> C=CCCCc1cccc(C(C)C)c1: hydrogenation of the C=C bond, -112, -73
C=CCC=Cc1cccc(C(C)C)c1 + [H][H] (hydrogen) -> CCCC=Cc1cccc(C(C)C)c1: hydrogenation of the C=C bond, -127, -92
C=CCC=Cc1cccc(C(C)C)c1 + C=CC=C (1,3-butadiene) -> CC(C)c1cccc(C=CCC2CC=CCC2)c1: Diels-Alder reaction with 1,3-butadiene, -166, -101
C=CCC=Cc1cccc(C(C)C)c1 + C (methane) -> C=CC (propene) + CC=Cc1cccc(C(C)C)c1: exchange of groups with methane, 9, -1
C=CCC=Cc1cccc(C(C)C)c1 + BrBr (bromine) -> C=CCC(Br)C(Br)c1cccc(C(C)C)c1: addition of bromine to the C=C bond, -114, -62
C=CCC=Cc1cccc(C(N)=O)c1 + C (methane) -> C=CCC=C + Cc1cccc(C(N)=O)c1: exchange of groups with methane, 29, 18
C=CCC=Cc1cccc(C(N)=O)c1 + O (water) -> C=CCCC(O)c1cccc(C(N)=O)c1: addition of water to the C=C bond, -37, 15
C=CCC=Cc1cccc(C(N)=O)c1 + O[N+](=O)[O-] (nitric acid) -> C=CCC=Cc1ccc([N+](=O)[O-])c(C(N)=O)c1 + O (water): nitration of the aromatic ring with nitric acid, -102, -96
C=CCC=Cc1cccc(C(N)=O)c1 + ClCl (chlorine) -> C=CC(Cl)C=Cc1cccc(C(N)=O)c1 + Cl (hydrogen chloride): chlorination of a saturated carbon, -123, -120
C=CCC=Cc1cccc(C(N)=O)c1 + O (water) -> C=CCC=Cc1cccc(C(=O)O)c1 + N (ammonia): hydrolysis of the C(=O)-N bond, -1, 0
C=CCC=Cc1cccc(C(N)=O)c1 + C (methane) -> C=C (ethylene) + CCC=Cc1cccc(C(N)=O)c1: exchange of groups with methane, 20, 16
C=CCC=Cc1cccc(C(N)=O)c1 + O[N+](=O)[O-] (nitric acid) -> C=CCC=Cc1cccc(C(N)=O)c1[N+](=O)[O-] + O (water): nitration of the aromatic ring with nitric acid, -100, -92
C=CCC=Cc1cccc(C(N)=O)c1 + O (water) -> CC(O)CC=Cc1cccc(C(N)=O)c1: addition of water to the C=C bond, -57, -9
C=CCC=Cc1cccc(CC)c1 + Br (hydrogen bromide) -> CCc1cccc(C=CCCCBr)c1: addition of hydrogen bromide to the C=C bond, -76, -27
C=CCC=Cc1cccc(CC)c1 + [H][H] (hydrogen) -> CCCC=Cc1cccc(CC)c1: hydrogenation of the C=C bond, -127, -91
C=CCC=Cc1cccc(CC)c1 + [H][H] (hydrogen) -> C=CCCCc1cccc(CC)c1: hydrogenation of the C=C bond, -112, -73
C=CCC=Cc1cccc(CC)c1 + C=CC=C (1,3-butadiene) -> C=CCC1CC=CCC1c1cccc(CC)c1: Diels-Alder reaction with 1,3-butadiene, -158, -94
C=CCC=Cc1cccc(CC)c1 + C (methane) -> C=C (ethylene) + CCC=Cc1cccc(CC)c1: exchange of groups with methane, 21, 16
C=CCC=Cc1cccc(CC)c1 + O[N+](=O)[O-] (nitric acid) -> C=CCC=Cc1ccc([N+](=O)[O-])c(CC)c1 + O (water): nitration of the aromatic ring with nitric acid, -121, -113
C=CCC=Cc1cccc(CC)c1 + Cl (hydrogen chloride) -> C=CCC(Cl)Cc1cccc(CC)c1: addition of hydrogen chloride to the C=C bond, -60, -11
C=CCC=Cc1cccc(CC)c1 + ClCl (chlorine) -> C=CCC=Cc1cccc(CC)c1Cl + Cl (hydrogen chloride): chlorination of the aromatic ring, -123, -118
C=CCC=Cc1cccc(CO)c1 + ClCl (chlorine) -> C=CC(Cl)C=Cc1cccc(CO)c1 + Cl (hydrogen chloride): chlorination of a saturated carbon, -124, -121
C=CCC=Cc1cccc(CO)c1 + C=CC=C (1,3-butadiene) -> C=CCC1CC=CCC1c1cccc(CO)c1: Diels-Alder reaction with 1,3-butadiene, -155, -91
C=CCC=Cc1cccc(CO)c1 + C=CC=C (1,3-butadiene) -> OCc1cccc(C=CCC2CC=CCC2)c1: Diels-Alder reaction with 1,3-butadiene, -168, -104
C=CCC=Cc1cccc(CO)c1 + Br (hydrogen bromide) -> C=CCCC(Br)c1cccc(CO)c1: addition of hydrogen bromide to the C=C bond, -64, -16
C=CCC=Cc1cccc(CO)c1 + O (water) -> OCCCC=Cc1cccc(CO)c1: addition of water to the C=C bond, -38, 16
C=CCC=Cc1cccc(CO)c1 + Cl (hydrogen chloride) -> CC(Cl)CC=Cc1cccc(CO)c1: addition of hydrogen chloride to the C=C bond, -76, -29
C=CCC=Cc1cccc(CO)c1 + O (water) -> C=CCC(O)Cc1cccc(CO)c1: addition of water to the C=C bond, -42, 8
C=CCC=Cc1cccc(CO)c1 + ClCl (chlorine) -> C=CCC=Cc1ccc(Cl)c(CO)c1 + Cl (hydrogen chloride): chlorination of the aromatic ring, -125, -121
C=CCC=Cc1cccc(Cl)c1 + ClCl (chlorine) -> C=CC(Cl)C=Cc1cccc(Cl)c1 + Cl (hydrogen chloride): chlorination of a saturated carbon, -123, -119
C=CCC=Cc1cccc(Cl)c1 + [H][H] (hydrogen) -> C=CCCCc1cccc(Cl)c1: hydrogenation of the C=C bond, -113, -74
C=CCC=Cc1cccc(Cl)c1 + C=CC=C (1,3-butadiene) -> C=CCC1CC=CCC1c1cccc(Cl)c1: Diels-Alder reaction with 1,3-butadiene, -158, -94
C=CCC=Cc1cccc(Cl)c1 + Br (hydrogen bromide) -> Clc1cccc(C=CCCCBr)c1: addition of hydrogen bromide to the C=C bond, -72, -25
C=CCC=Cc1cccc(Cl)c1 + BrBr (bromine) -> Clc1cccc(C=CCC(Br)CBr)c1: addition of bromine to the C=C bond, -125, -72
C=CCC=Cc1cccc(Cl)c1 + O[N+](=O)[O-] (nitric acid) -> C=CCC=Cc1cc(Cl)cc([N+](=O)[O-])c1 + O (water): nitration of the aromatic ring with nitric acid, -122, -116
C=CCC=Cc1cccc(Cl)c1 + O[N+](=O)[O-] (nitric acid) -> C=CCC=Cc1cc(Cl)ccc1[N+](=O)[O-] + O (water): nitration of the aromatic ring with nitric acid, -110, -103
C=CCC=Cc1cccc(Cl)c1 + ClCl (chlorine) -> C=CCC=Cc1cc(Cl)ccc1Cl + Cl (hydrogen chloride): chlorination of the aromatic ring, -119, -116
C=CCC=Cc1cccc(N(C)C)c1 + ClCl (chlorine) -> C=CC(Cl)C=Cc1cccc(N(C)C)c1 + Cl (hydrogen chloride): chlorination of a saturated carbon, -125, -122
C=CCC=Cc1cccc(N(C)C)c1 + ClCl (chlorine) -> C=CCC=Cc1cc(Cl)cc(N(C)C)c1 + Cl (hydrogen chloride): chlorination of the aromatic ring, -126, -125
C=CCC=Cc1cccc(N(C)C)c1 + Cl (hydrogen chloride) -> C=CCC(Cl)Cc1cccc(N(C)C)c1: addition of hydrogen chloride to the C=C bond, -62, -13
C=CCC=Cc1cccc(N(C)C)c1 + BrBr (bromine) -> C=CCC(Br)C(Br)c1cccc(N(C)C)c1: addition of bromine to the C=C bond, -115, -62
C=CCC=Cc1cccc(N(C)C)c1 + BrBr (bromine) -> CN(C)c1cccc(C=CCC(Br)CBr)c1: addition of bromine to the C=C bond, -126, -73
C=CCC=Cc1cccc(N(C)C)c1 + C=CC=C (1,3-butadiene) -> C=CCC1CC=CCC1c1cccc(N(C)C)c1: Diels-Alder reaction with 1,3-butadiene, -158, -94
C=CCC=Cc1cccc(N(C)C)c1 + O (water) -> CN(C)c1cccc(C=CCCCO)c1: addition of water to the C=C bond, -34, 12
C=CCC=Cc1cccc(N(C)C)c1 + O (water) -> C=CCC(O)Cc1cccc(N(C)C)c1: addition of water to the C=C bond, -39, 11
C=CCC=Cc1cccc(S(C)(=O)=O)c1 + C=CC=C (1,3-butadiene) -> CS(=O)(=O)c1cccc(C=CCC2CC=CCC2)c1: Diels-Alder reaction with 1,3-butadiene, -169, -105
C=CCC=Cc1cccc(S(C)(=O)=O)c1 + ClCl (chlorine) -> C=CCC=Cc1cc(Cl)cc(S(C)(=O)=O)c1 + Cl (hydrogen chloride): chlorination of the aromatic ring, -119, -117
C=CCC=Cc1cccc(S(C)(=O)=O)c1 + ClCl (chlorine) -> C=CC(Cl)C=Cc1cccc(S(C)(=O)=O)c1 + Cl (hydrogen chloride): chlorination of a saturated carbon, -122, -118
C=CCC=Cc1cccc(S(C)(=O)=O)c1 + BrBr (bromine) -> CS(=O)(=O)c1cccc(C=CCC(Br)CBr)c1: addition of bromine to the C=C bond, -128, -74
C=CCC=Cc1cccc(S(C)(=O)=O)c1 + O[N+](=O)[O-] (nitric acid) -> C=CCC=Cc1cc(S(C)(=O)=O)ccc1[N+](=O)[O-] + O (water): nitration of the aromatic ring with nitric acid, -105, -98
C=CCC=Cc1cccc(S(C)(=O)=O)c1 + BrBr (bromine) -> C=CCC(Br)C(Br)c1cccc(S(C)(=O)=O)c1: addition of bromine to the C=C bond, -105, -53
C=CCC=Cc1cccc(S(C)(=O)=O)c1 + C (methane) -> C=CCC (1-butene) + C=Cc1cccc(S(C)(=O)=O)c1: exchange of groups with methane, 22, 12
C=CCC=Cc1cccc(S(C)(=O)=O)c1 + ClCl (chlorine) -> C=CCC=Cc1cccc(S(=O)(=O)CCl)c1 + Cl (hydrogen chloride): chlorination of a saturated carbon, -97, -94
C=Cc1cccc(C=CCBr)c1 + [H][H] (hydrogen) -> C=Cc1cccc(CCCBr)c1: hydrogenation of the C=C bond, -116, -76
C=Cc1cccc(C=CCBr)c1 + BrBr (bromine) -> C=Cc1cccc(C(Br)C(Br)CBr)c1: addition of bromine to the C=C bond, -105, -52
C=Cc1cccc(C=CCBr)c1 + O[N+](=O)[O-] (nitric acid) -> C=Cc1cccc(C=CCBr)c1[N+](=O)[O-] + O (water): nitration of the aromatic ring with nitric acid, -102, -96
C=Cc1cccc(C=CCBr)c1 + O[N+](=O)[O-] (nitric acid) -> C=Cc1cc(C=CCBr)ccc1[N+](=O)[O-] + O (water): nitration of the aromatic ring with nitric acid, -112, -103
C=Cc1cccc(C=CCBr)c1 + Cl (hydrogen chloride) -> C=Cc1cccc(CC(Cl)CBr)c1: addition of hydrogen chloride to the C=C bond, -58, -8
C=Cc1cccc(C=CCBr)c1 + Cl (hydrogen chloride) -> ClCCc1cccc(C=CCBr)c1: addition of hydrogen chloride to the C=C bond, -54, -9
C=Cc1cccc(C=CCBr)c1 + O (water) -> C=Cc1cccc(C(O)CCBr)c1: addition of water to the C=C bond, -37, 12
C=Cc1cccc(C=CCBr)c1 + Br (hydrogen bromide) -> BrCC=Cc1cccc(CCBr)c1: addition of hydrogen bromide to the C=C bond, -63, -18
C=Cc1cccc(C=CCC(C)(C)C)c1 + Cl (hydrogen chloride) -> C=Cc1cccc(C(Cl)CCC(C)(C)C)c1: addition of hydrogen chloride to the C=C bond, -49, -1
C=Cc1cccc(C=CCC(C)(C)C)c1 + ClCl (chlorine) -> C=Cc1cccc(C=CCC(C)(C)C)c1Cl + Cl (hydrogen chloride): chlorination of the aromatic ring, -118, -113
C=Cc1cccc(C=CCC(C)(C)C)c1 + C (methane) -> C=CCC(C)(C)C + C=Cc1cccc(C)c1: exchange of groups with methane, 31, 17
C=Cc1cccc(C=CCC(C)(C)C)c1 + O (water) -> CC(C)(C)CC=Cc1cccc(CCO)c1: addition of water to the C=C bond, -32, 17
C=Cc1cccc(C=CCC(C)(C)C)c1 + [H][H] (hydrogen) -> C=Cc1cccc(CCCC(C)(C)C)c1: hydrogenation of the C=C bond, -105, -69
C=Cc1cccc(C=CCC(C)(C)C)c1 + Br (hydrogen bromide) -> CC(C)(C)CC=Cc1cccc(CCBr)c1: addition of hydrogen bromide to the C=C bond, -64, -18
C=Cc1cccc(C=CCC(C)(C)C)c1 + Br (hydrogen bromide) -> C=Cc1cccc(CC(Br)CC(C)(C)C)c1: addition of hydrogen bromide to the C=C bond, -58, -9
C=Cc1cccc(C=CCC(C)(C)C)c1 + BrBr (bromine) -> C=Cc1cccc(C(Br)C(Br)CC(C)(C)C)c1: addition of bromine to the C=C bond, -101, -48
C=Cc1cccc(C=CCC(C)=O)c1 + [H][H] (hydrogen) -> CCc1cccc(C=CCC(C)=O)c1: hydrogenation of the C=C bond, -118, -83
C=Cc1cccc(C=CCC(C)=O)c1 + [H][H] (hydrogen) -> C=Cc1cccc(CCCC(C)=O)c1: hydrogenation of the C=C bond, -117, -78
C=Cc1cccc(C=CCC(C)=O)c1 + ClCl (chlorine) -> C=Cc1cc(Cl)cc(C=CCC(C)=O)c1 + Cl (hydrogen chloride): chlorination of the aromatic ring, -124, -122
C=Cc1cccc(C=CCC(C)=O)c1 + ClCl (chlorine) -> C=Cc1cccc(C=CC(Cl)C(C)=O)c1 + Cl (hydrogen chloride): chlorination of a saturated carbon, -115, -113
C=Cc1cccc(C=CCC(C)=O)c1 + ClCl (chlorine) -> C=Cc1cc(C=CCC(C)=O)ccc1Cl + Cl (hydrogen chloride): chlorination of the aromatic ring, -121, -119
C=Cc1cccc(C=CCC(C)=O)c1 + O (water) -> C=Cc1cccc(CC(O)CC(C)=O)c1: addition of water to the C=C bond, -50, -1
C=Cc1cccc(C=CCC(C)=O)c1 + CN (methylamine) -> C=Cc1cccc(C=CCC(C)=NC)c1 + O (water): imine formation with methylamine, -3, 2
C=Cc1cccc(C=CCC(C)=O)c1 + NO (hydroxylamine) -> C=Cc1cccc(C=CCC(C)=NO)c1 + O (water): oxime formation, -47, -38
C=Cc1cccc(C=CCC(C)C)c1 + [H][H] (hydrogen) -> C=Cc1cccc(CCCC(C)C)c1: hydrogenation of the C=C bond, -106, -68
C=Cc1cccc(C=CCC(C)C)c1 + Cl (hydrogen chloride) -> CC(C)CC=Cc1cccc(CCCl)c1: addition of hydrogen chloride to the C=C bond, -55, -10
C=Cc1cccc(C=CCC(C)C)c1 + O (water) -> C=Cc1cccc(CC(O)CC(C)C)c1: addition of water to the C=C bond, -38, 11
C=Cc1cccc(C=CCC(C)C)c1 + C (methane) -> C=Cc1cccc(C=CC)c1 + CC(C)C (isobutane): exchange of groups with methane, 12, 4
C=Cc1cccc(C=CCC(C)C)c1 + BrBr (bromine) -> CC(C)CC=Cc1cccc(C(Br)CBr)c1: addition of bromine to the C=C bond, -111, -60
C=Cc1cccc(C=CCC(C)C)c1 + ClCl (chlorine) -> C=Cc1cccc(C=CC(Cl)C(C)C)c1 + Cl (hydrogen chloride): chlorination of a saturated carbon, -128, -125
C=Cc1cccc(C=CCC(C)C)c1 + O (water) -> C=Cc1cccc(C(O)CCC(C)C)c1: addition of water to the C=C bond, -29, 20
C=Cc1cccc(C=CCC(C)C)c1 + Br (hydrogen bromide) -> C=Cc1cccc(CC(Br)CC(C)C)c1: addition of hydrogen bromide to the C=C bond, -66, -17
C=Cc1cccc(C=CCC(F)(F)F)c1 + Cl (hydrogen chloride) -> FC(F)(F)CC=Cc1cccc(CCCl)c1: addition of hydrogen chloride to the C=C bond, -54, -9
C=Cc1cccc(C=CCC(F)(F)F)c1 + ClCl (chlorine) -> C=Cc1cccc(C=CC(Cl)C(F)(F)F)c1 + Cl (hydrogen chloride): chlorination of a saturated carbon, -104, -100
C=Cc1cccc(C=CCC(F)(F)F)c1 + Br (hydrogen bromide) -> C=Cc1cccc(C(Br)CCC(F)(F)F)c1: addition of hydrogen bromide to the C=C bond, -62, -14
C=Cc1cccc(C=CCC(F)(F)F)c1 + C=CC=C (1,3-butadiene) -> C=Cc1cccc(C2CC=CCC2CC(F)(F)F)c1: Diels-Alder reaction with 1,3-butadiene, -157, -92
C=Cc1cccc(C=CCC(F)(F)F)c1 + C (methane) -> C=Cc1cccc(C=C)c1 + CCC(F)(F)F: exchange of groups with methane, 15, 5
C=Cc1cccc(C=CCC(F)(F)F)c1 + O[N+](=O)[O-] (nitric acid) -> C=Cc1cc(C=CCC(F)(F)F)ccc1[N+](=O)[O-] + O (water): nitration of the aromatic ring with nitric acid, -111, -103
C=Cc1cccc(C=CCC(F)(F)F)c1 + BrBr (bromine) -> C=Cc1cccc(C(Br)C(Br)CC(F)(F)F)c1: addition of bromine to the C=C bond, -97, -44
C=Cc1cccc(C=CCC(F)(F)F)c1 + O (water) -> C=Cc1cccc(CC(O)CC(F)(F)F)c1: addition of water to the C=C bond, -36, 14